Conformers of O=Cc1cnc(C(F)(F)F)cn1 (calculated, isolated molecules, atoms numbered as in the SMILES, hydrogens last, ±0.1 kcal/mol)

conformer: shape | relative energy (kcal/mol)
- 1: O1-C2-C3-C4 0°; N5-C6-C7-F8 -113° | 0.00
- 2: O1-C2-C3-C4 179°; N5-C6-C7-F8 -107° | 3.75